# Acidities of C=CCC(=O)OC(C)=O (computed, gas phase, 298.15 K, ±0.5 kcal/mol)

ion formed: atom | deprotonation enthalpy (kcal/mol)
C=C[CH-]C(=O)OC(C)=O: C | 341.1
C=CCC(=O)OC([CH2-])=O: C | 352.3